Calculated positions (Å) and forces (eV/Å, ±0.009), a distorted molecule. Atoms in the order of the SMILES, hydrogens last

CC(=O)OC/N=C\F

Energy above the relaxed shape: 3.664 eV

atom  x (Å)   y (Å)   z (Å)   Fx (eV/Å)  Fy (eV/Å)  Fz (eV/Å)
C1    -0.802  -0.931  2.463   1.072      7.089      -0.695
C2    -0.589  -0.053  1.105   -8.086     -3.154     4.284
O3    -1.609  0.257   0.558   -0.902     1.380      -1.185
O4    0.530   0.020   0.634   7.219      -0.739     0.727
C5    0.737   0.502   -0.584  -0.602     5.190      -3.930
N6    0.340   -0.474  -1.635  0.365      -0.235     7.409
C7    0.431   0.061   -2.687  -0.650     -6.968     -6.660
F8    0.857   1.106   -3.105  2.520      8.530      -0.805
H9    -0.139  -0.325  3.140   -1.025     -0.775     0.249
H10   -0.259  -1.713  2.234   1.880      -4.742     -0.611
H11   -1.850  -0.934  2.710   0.115      -0.355     -0.008
H12   1.872   0.968   -0.762  -2.898     -1.726     0.856
H13   -0.051  1.509   -0.748  2.324      -2.625     0.631
H14   0.485   -0.573  -3.566  -1.332     -0.870     -0.263